Geometry, calculated (gas phase, Å, at the energy minimum)

**C#C[C@@H]1CCC[C@@H](N(CO)[C@@H](NC)c2cc[nH]n2)[C@H]1Cl, C14H21ClN4O**

Rotational constants (GHz): 0.536, 0.200, 0.185

41
C14H21ClN4O
O -0.348 0.687 2.661
H 0.662 4.999 2.252
H -1.828 -3.765 0.913
C 0.102 -1.066 -0.039
H 1.564 1.123 2.041
C -0.000 -2.789 -2.547
H 0.525 -4.349 0.423
C 1.246 -1.869 -0.656
H -1.770 1.410 0.850
C 0.742 -3.152 -1.336
H -1.861 2.154 -1.988
C 0.803 0.358 1.885
H -0.558 -0.835 -0.879
H 1.183 -0.584 2.263
N 0.068 3.282 1.343
H 1.613 -3.736 -1.639
H -0.510 -4.849 -0.911
H 2.586 5.208 0.617
N 0.868 4.348 1.518
C -0.121 -3.982 -0.376
Cl 2.483 -2.321 0.573
H 1.782 -1.246 -1.368
H -0.124 -2.210 1.785
H 2.338 3.021 -1.032
C -0.727 -1.910 0.926
H -0.432 1.648 2.619
C 0.584 2.639 0.296
N -1.490 1.317 -0.118
C 1.719 3.308 -0.202
C -2.130 2.327 -0.945
H -3.210 2.228 -0.860
H -1.939 -2.853 -0.582
C 1.868 4.407 0.613
C -0.035 1.352 -0.197
N 0.579 0.218 0.472
C -0.620 -2.479 -3.535
H -1.546 -1.299 1.301
C -1.255 -3.154 0.216
H -1.165 -2.218 -4.408
H 0.207 1.277 -1.263
H -1.854 3.356 -0.688

**C#C[C@@H]1CCC[C@@H](N(CO)[C@H](NC)c2cc[nH]n2)[C@@H]1Cl, C14H21ClN4O**

Rotational constants (GHz): 0.502, 0.219, 0.191

41
C14H21ClN4O
H -0.944 -1.716 2.030
H -1.287 -1.717 -0.098
C -3.978 -2.519 -1.619
H 3.096 1.619 -0.609
H -4.584 -3.360 -1.389
Cl -2.925 0.644 0.269
H 0.278 -2.038 -3.519
H -0.170 4.456 2.686
C 1.356 1.711 3.048
H -1.966 -1.145 -4.160
C -0.724 -0.832 -0.405
C 0.007 -1.204 1.907
H 0.738 1.222 -0.286
H -0.986 -2.706 -2.500
C 0.953 2.906 3.597
N 0.267 3.555 2.632
H 0.868 -0.393 -1.798
N 0.195 2.865 1.483
C -1.740 0.163 -0.976
H 1.100 3.335 4.573
O 0.984 -2.236 1.778
C 0.932 0.690 0.655
H 2.280 -0.634 -0.043
C 0.847 1.734 1.732
N -0.095 -0.314 0.796
H -0.915 0.146 -3.583
H 0.208 -0.613 2.801
C -3.309 -1.548 -1.870
C -2.473 -0.392 -2.205
C 0.257 -1.255 -1.510
H -3.128 0.396 -2.582
H 0.921 -2.014 -1.095
C 3.318 1.066 0.313
C -0.453 -1.787 -2.750
H -1.236 1.085 -1.267
H 1.942 0.941 3.516
C -1.444 -0.763 -3.283
H 4.266 0.547 0.188
H 3.428 1.789 1.118
H 1.833 -1.780 1.766
N 2.281 0.097 0.658

**NCC/C=C/C(=O)CCO, C7H13NO2**

Rotational constants (GHz): 2.840, 0.495, 0.492

23
C7H13NO2
H 2.885 2.628 -0.474
H 2.031 3.185 1.541
H -1.498 -2.627 -2.765
C -0.596 -0.788 0.551
H -1.247 0.081 0.550
C 1.401 0.702 0.534
C 0.731 -0.613 0.539
H -2.735 -1.543 -0.946
H -0.542 -2.915 0.664
C 1.436 3.214 0.625
H -2.001 -2.170 1.334
C -2.000 -2.345 -0.801
H -0.027 1.995 -0.375
H 1.402 -1.464 0.529
N -1.031 -2.459 -1.885
H 0.800 4.096 0.662
C 0.572 1.968 0.539
O 2.266 3.364 -0.508
H -2.552 -3.282 -0.742
H -0.127 1.934 1.378
O 2.620 0.754 0.517
C -1.273 -2.119 0.522
H -0.513 -1.595 -1.987

**NCC/C=C\C(=O)CCO, C7H13NO2**

Rotational constants (GHz): 1.818, 1.031, 0.846

23
C7H13NO2
C -1.986 -1.027 -0.257
O -0.928 1.705 0.369
C -1.183 -1.461 -1.483
N -0.062 -0.544 -1.719
C 2.132 1.401 0.144
H 3.117 1.821 0.338
C -0.142 1.087 1.068
H 1.673 1.191 2.235
C -1.203 -1.184 1.009
H -0.420 0.397 -1.843
H 0.166 -0.569 2.459
H -1.228 -2.171 1.461
H -2.879 -1.651 -0.200
H 1.709 1.921 -0.722
H -0.772 -2.459 -1.327
C -0.412 -0.274 1.593
H -2.306 0.004 -0.385
C 1.229 1.654 1.355
H -1.863 -1.515 -2.337
H 1.132 2.729 1.512
O 2.309 0.028 -0.120
H 1.508 -0.291 -0.573
H 0.410 -0.793 -2.579

**[SiH3][C@@H]1C=C(S)C1, C4H8SSi**

Rotational constants (GHz): 7.012, 1.044, 1.020

14
C4H8SSi
C -0.775 -0.309 0.189
H -0.004 0.287 2.216
H -0.828 1.467 -1.404
Si -0.430 -1.872 -0.778
C 0.356 0.086 1.208
H 1.208 -0.594 1.254
C -0.432 0.992 -0.518
S 1.729 2.576 0.530
C 0.552 1.306 0.341
H -0.617 -3.065 0.075
H -1.769 -0.331 0.641
H 0.969 -1.829 -1.251
H 1.373 3.267 -0.559
H -1.333 -1.980 -1.942

**C=C[C@@H](CO)C[C@@H](Cl)C=C, C8H13ClO**

Rotational constants (GHz): 1.673, 0.575, 0.555

23
C8H13ClO
H -1.005 -1.143 -0.068
C -0.206 -0.698 0.534
H 1.222 -3.133 0.599
C -0.471 1.473 -0.676
C -1.767 1.053 1.386
H -1.823 2.908 0.840
H 1.208 -0.561 -1.092
C 1.262 -2.540 -0.307
O -1.990 2.423 1.653
H 1.468 -2.534 -2.402
C 1.416 -3.121 -1.495
H -0.244 -1.166 1.520
H -1.758 0.554 2.354
C -0.444 0.805 0.664
H 1.496 -4.194 -1.589
H -1.175 1.067 -1.400
H 0.199 2.986 -1.986
Cl 2.486 -0.461 0.864
H 0.353 1.246 1.265
C 1.108 -1.068 -0.135
H -2.590 0.631 0.796
H 0.986 2.946 -0.313
C 0.273 2.528 -1.010